Bond dissociation enthalpies (calculated, gas phase, 298.15 K, some bonds left out, from a machine-learned potential, ±2 kJ/mol)

C=COC(C=CC(N)=O)C(=O)O:

bond,radicals formed,bond dissociation enthalpy (kJ/mol)
C-O,C=C[O] + NC(=O)C=C[CH]C(=O)O,192
C-C,C=CO[CH]C=CC(N)=O + O=[C]O,299
C-H,C=CO[C](C=CC(N)=O)C(=O)O + [H] (hydrogen atom),336
C-C,C=CO[CH]C(=O)O + [CH]=CC(N)=O,390
C-N,C=COC(C=C[C]=O)C(=O)O + [NH2] (amino radical),425
C-C,[CH]=CC(OC=C)C(=O)O + N[C]=O,430
C-O,[CH]=C (vinyl radical) + NC(=O)C=CC([O])C(=O)O,430
C-H,C=[C]OC(C=CC(N)=O)C(=O)O + [H] (hydrogen atom),460
C-H,C=COC(C=[C]C(N)=O)C(=O)O + [H] (hydrogen atom),462
C-H,C=COC([C]=CC(N)=O)C(=O)O + [H] (hydrogen atom),464
C-O,C=COC([C]=O)C=CC(N)=O + [OH] (hydroxyl radical),465
C-H,[CH]=COC(C=CC(N)=O)C(=O)O + [H] (hydrogen atom),472
O-H,C=COC(C=CC(N)=O)C([O])=O + [H] (hydrogen atom),474
N-H,C=COC(C=CC([NH])=O)C(=O)O + [H] (hydrogen atom),479

C=COC(C=CC(N)=O)COC:

bond,radicals formed,bond dissociation enthalpy (kJ/mol)
C-O,C=C[O] + COC[CH]C=CC(N)=O,211
C-C,C=CO[CH]C=CC(N)=O + [CH2]OC,280
C-H,C=CO[C](C=CC(N)=O)COC + [H] (hydrogen atom),332
C-O,C=COC(C=CC(N)=O)C[O] + [CH3] (methyl radical),351
C-O,[CH2]C(C=CC(N)=O)OC=C + C[O] (methoxy radical),361
C-H,C=COC([CH]OC)C=CC(N)=O + [H] (hydrogen atom),398
C-H,[CH2]OCC(C=CC(N)=O)OC=C + [H] (hydrogen atom),405
C-N,C=COC(C=C[C]=O)COC + [NH2] (amino radical),412
C-C,C=CO[CH]COC + [CH]=CC(N)=O,415
C-O,[CH]=C (vinyl radical) + COCC([O])C=CC(N)=O,418
C-C,[CH]=CC(COC)OC=C + N[C]=O,420
C-H,C=COC([C]=CC(N)=O)COC + [H] (hydrogen atom),458
C-H,C=[C]OC(C=CC(N)=O)COC + [H] (hydrogen atom),460
C-H,C=COC(C=[C]C(N)=O)COC + [H] (hydrogen atom),463
N-H,C=COC(C=CC([NH])=O)COC + [H] (hydrogen atom),468

C=COC(C=CC(N)=O)c1ccc(F)cc1:

bond,radicals formed,bond dissociation enthalpy (kJ/mol)
C-O,C=C[O] + NC(=O)C=C[CH]c1ccc(F)cc1,191
C-H,C=CO[C](C=CC(N)=O)c1ccc(F)cc1 + [H] (hydrogen atom),327
C-C,C=CO[CH]C=CC(N)=O + Fc1cc[c]cc1,351
C-C,C=CO[CH]c1ccc(F)cc1 + [CH]=CC(N)=O,368
C-N,C=COC(C=C[C]=O)c1ccc(F)cc1 + [NH2] (amino radical),414
C-C,[CH]=CC(OC=C)c1ccc(F)cc1 + N[C]=O,419
C-O,[CH]=C (vinyl radical) + NC(=O)C=CC([O])c1ccc(F)cc1,425
C-H,C=COC(C=[C]C(N)=O)c1ccc(F)cc1 + [H] (hydrogen atom),457
C-H,C=COC([C]=CC(N)=O)c1ccc(F)cc1 + [H] (hydrogen atom),458
C-H,C=[C]OC(C=CC(N)=O)c1ccc(F)cc1 + [H] (hydrogen atom),459
N-H,C=COC(C=CC([NH])=O)c1ccc(F)cc1 + [H] (hydrogen atom),468
C-H,[CH]=COC(C=CC(N)=O)c1ccc(F)cc1 + [H] (hydrogen atom),471
C-H,C=COC(C=CC(N)=O)c1[c]cc(F)cc1 + [H] (hydrogen atom),475
C-H,C=COC(C=CC(N)=O)c1c[c]c(F)cc1 + [H] (hydrogen atom),481
C-F,C=COC(C=CC(N)=O)c1cc[c]cc1 + [F] (fluorine atom),530

C=COC(C=CC(N)=O)c1ccc(N)cc1:

bond,radicals formed,bond dissociation enthalpy (kJ/mol)
C-O,C=C[O] + NC(=O)C=C[CH]c1ccc(N)cc1,187
C-H,C=CO[C](C=CC(N)=O)c1ccc(N)cc1 + [H] (hydrogen atom),325
C-C,C=CO[CH]C=CC(N)=O + Nc1cc[c]cc1,353
C-C,C=CO[CH]c1ccc(N)cc1 + [CH]=CC(N)=O,367
N-H,C=COC(C=CC(N)=O)c1ccc([NH])cc1 + [H] (hydrogen atom),381
C-N,C=COC(C=C[C]=O)c1ccc(N)cc1 + [NH2] (amino radical),411
C-O,[CH]=C (vinyl radical) + NC(=O)C=CC([O])c1ccc(N)cc1,420
C-C,[CH]=CC(OC=C)c1ccc(N)cc1 + N[C]=O,421
C-N,C=COC(C=CC(N)=O)c1cc[c]cc1 + [NH2] (amino radical),437
C-H,C=[C]OC(C=CC(N)=O)c1ccc(N)cc1 + [H] (hydrogen atom),455
C-H,C=COC(C=[C]C(N)=O)c1ccc(N)cc1 + [H] (hydrogen atom),459
C-H,C=COC([C]=CC(N)=O)c1ccc(N)cc1 + [H] (hydrogen atom),459
N-H,C=COC(C=CC([NH])=O)c1ccc(N)cc1 + [H] (hydrogen atom),467
C-H,C=COC(C=CC(N)=O)c1[c]cc(N)cc1 + [H] (hydrogen atom),471
C-H,C=COC(C=CC(N)=O)c1c[c]c(N)cc1 + [H] (hydrogen atom),474

C=COC(C=CC)c1ccc(C(F)(F)F)cc1:

bond,radicals formed,bond dissociation enthalpy (kJ/mol)
C-O,C=C[O] + CC=C[CH]c1ccc(C(F)(F)F)cc1,197
C-H,C=CO[C](C=CC)c1ccc(C(F)(F)F)cc1 + [H] (hydrogen atom),336
C-C,C=CO[CH]c1ccc(C(F)(F)F)cc1 + [CH]=CC,364
C-C,C=CO[CH]C=CC + FC(F)(F)c1cc[c]cc1,364
C-H,[CH2]C=CC(OC=C)c1ccc(C(F)(F)F)cc1 + [H] (hydrogen atom),367
C-O,[CH]=C (vinyl radical) + CC=CC([O])c1ccc(C(F)(F)F)cc1,424
C-C,[CH]=CC(OC=C)c1ccc(C(F)(F)F)cc1 + [CH3] (methyl radical),429
C-H,C=COC(C=[C]C)c1ccc(C(F)(F)F)cc1 + [H] (hydrogen atom),453
C-H,C=[C]OC(C=CC)c1ccc(C(F)(F)F)cc1 + [H] (hydrogen atom),459
C-H,C=COC([C]=CC)c1ccc(C(F)(F)F)cc1 + [H] (hydrogen atom),461
C-C,C=COC(C=CC)c1cc[c]cc1 + F[C](F)F,464
C-H,[CH]=COC(C=CC)c1ccc(C(F)(F)F)cc1 + [H] (hydrogen atom),471
C-H,C=COC(C=CC)c1[c]cc(C(F)(F)F)cc1 + [H] (hydrogen atom),474
C-H,C=COC(C=CC)c1c[c]c(C(F)(F)F)cc1 + [H] (hydrogen atom),477
C-F,C=COC(C=CC)c1ccc([C](F)F)cc1 + [F] (fluorine atom),499

C=COC(C=CC1CC1)CCl:

bond,radicals formed,bond dissociation enthalpy (kJ/mol)
C-O,C=C[O] + ClC[CH]C=CC1CC1,209
C-C,C=CO[CH]C=CC1CC1 + [CH2]Cl,304
C-H,C=CO[C](C=CC1CC1)CCl + [H] (hydrogen atom),351
C-Cl,[CH2]C(C=CC1CC1)OC=C + [Cl] (chlorine atom),357
C-H,C=COC(C=C[C]1CC1)CCl + [H] (hydrogen atom),400
C-C,C=CO[CH]CCl + [CH]=CC1CC1,405
C-H,C=COC([CH]Cl)C=CC1CC1 + [H] (hydrogen atom),415
C-O,[CH]=C (vinyl radical) + [O]C(C=CC1CC1)CCl,423
C-H,C=COC(C=[C]C1CC1)CCl + [H] (hydrogen atom),450
C-H,C=COC(C=CC1[CH]C1)CCl + [H] (hydrogen atom),458
C-H,C=[C]OC(C=CC1CC1)CCl + [H] (hydrogen atom),461
C-H,C=COC([C]=CC1CC1)CCl + [H] (hydrogen atom),463
C-C,[CH]=CC(CCl)OC=C + [CH]1CC1,469
C-H,[CH]=COC(C=CC1CC1)CCl + [H] (hydrogen atom),474

C=COC(C=CC1CC1)c1ccc(N)cc1:

bond,radicals formed,bond dissociation enthalpy (kJ/mol)
C-O,C=C[O] + Nc1ccc([CH]C=CC2CC2)cc1,191
C-H,C=CO[C](C=CC1CC1)c1ccc(N)cc1 + [H] (hydrogen atom),329
C-C,C=CO[CH]c1ccc(N)cc1 + [CH]=CC1CC1,365
C-C,C=CO[CH]C=CC1CC1 + Nc1cc[c]cc1,368
N-H,C=COC(C=CC1CC1)c1ccc([NH])cc1 + [H] (hydrogen atom),380
C-H,C=COC(C=C[C]1CC1)c1ccc(N)cc1 + [H] (hydrogen atom),400
C-O,[CH]=C (vinyl radical) + Nc1ccc(C([O])C=CC2CC2)cc1,420
C-N,C=COC(C=CC1CC1)c1cc[c]cc1 + [NH2] (amino radical),437
C-H,C=[C]OC(C=CC1CC1)c1ccc(N)cc1 + [H] (hydrogen atom),452
C-H,C=COC(C=[C]C1CC1)c1ccc(N)cc1 + [H] (hydrogen atom),452
C-H,C=COC(C=CC1[CH]C1)c1ccc(N)cc1 + [H] (hydrogen atom),457
C-H,C=COC([C]=CC1CC1)c1ccc(N)cc1 + [H] (hydrogen atom),462
C-C,[CH]=CC(OC=C)c1ccc(N)cc1 + [CH]1CC1,467
C-H,C=COC(C=CC1CC1)c1[c]cc(N)cc1 + [H] (hydrogen atom),471
C-H,C=COC(C=CC1CC1)c1c[c]c(N)cc1 + [H] (hydrogen atom),474
C-H,[CH]=COC(C=CC1CC1)c1ccc(N)cc1 + [H] (hydrogen atom),475

C=COC(C=CC1CCC1)C(C)C:

bond,radicals formed,bond dissociation enthalpy (kJ/mol)
C-O,C=C[O] + CC(C)[CH]C=CC1CCC1,218
C-C,C=CO[CH]C=CC1CCC1 + C[CH]C (isopropyl radical),304
C-H,C=CO[C](C=CC1CCC1)C(C)C + [H] (hydrogen atom),354
C-H,C=COC(C=C[C]1CCC1)C(C)C + [H] (hydrogen atom),354
C-C,C=COC([CH]C)C=CC1CCC1 + [CH3] (methyl radical),373
C-H,C=COC(C=CC1CCC1)[C](C)C + [H] (hydrogen atom),407
C-C,C=CO[CH]C(C)C + [CH]=CC1CCC1,413
C-H,C=COC(C=CC1C[CH]C1)C(C)C + [H] (hydrogen atom),422
C-O,[CH]=C (vinyl radical) + CC(C)C([O])C=CC1CCC1,423
C-H,C=COC(C=CC1[CH]CC1)C(C)C + [H] (hydrogen atom),425
C-H,[CH2]C(C)C(C=CC1CCC1)OC=C + [H] (hydrogen atom),425
C-C,[CH]=CC(OC=C)C(C)C + [CH]1CCC1,429
C-H,C=COC(C=[C]C1CCC1)C(C)C + [H] (hydrogen atom),452
C-H,C=COC([C]=CC1CCC1)C(C)C + [H] (hydrogen atom),458
C-H,C=[C]OC(C=CC1CCC1)C(C)C + [H] (hydrogen atom),458
C-H,[CH]=COC(C=CC1CCC1)C(C)C + [H] (hydrogen atom),476